A distorted molecule, calculated positions (Å) and forces (kJ/mol/Å, ±0.9). Atoms in the order of the SMILES, hydrogens last

C#C[C@@H](N)Cc1ccncc1

Energy above the relaxed shape: 376.0 kJ/mol

| atom | x (Å) | y (Å) | z (Å) | Fx (kJ/mol/Å) | Fy (kJ/mol/Å) | Fz (kJ/mol/Å) |
| --- | --- | --- | --- | --- | --- | --- |
| C1 | 2.983 | -0.084 | 0.937 | 383.4 | 65.9 | -213.6 |
| C2 | 1.883 | -0.218 | 1.309 | -332.6 | -65.2 | 97.6 |
| C3 | 0.592 | -0.612 | 1.786 | -186.7 | 332.1 | 135.4 |
| N4 | -0.248 | 0.713 | 2.360 | 36.5 | -81.8 | -437.1 |
| C5 | -0.366 | -1.132 | 0.695 | 259.1 | -790.7 | 563.8 |
| C6 | -0.716 | -0.534 | -0.462 | 172.4 | 572.9 | -699.7 |
| C7 | -1.821 | 0.378 | -0.546 | 62.8 | -164.2 | 233.9 |
| C8 | -2.005 | 1.117 | -1.654 | 7.6 | 229.7 | -217.1 |
| N9 | -1.126 | 1.227 | -2.796 | -927.4 | 418.1 | 181.5 |
| C10 | -0.163 | 0.552 | -2.693 | 905.8 | -596.2 | 72.0 |
| C11 | 0.223 | -0.269 | -1.550 | -204.6 | -178.3 | 73.2 |
| H12 | 3.828 | 0.048 | 0.302 | 18.7 | 7.4 | 44.7 |
| H13 | 0.829 | -1.254 | 2.696 | -121.9 | 32.6 | -128.1 |
| H14 | -0.275 | 1.430 | 1.431 | 41.1 | -224.8 | 323.0 |
| H15 | 0.424 | 1.058 | 2.986 | 92.0 | 127.8 | 96.8 |
| H16 | 0.224 | -2.194 | 0.549 | -136.9 | 197.0 | -52.5 |
| H17 | -1.236 | -1.519 | 1.258 | 10.0 | 51.5 | -17.7 |
| H18 | -2.278 | 0.383 | 0.484 | -74.3 | 65.5 | -163.1 |
| H19 | -2.750 | 1.879 | -1.793 | -57.6 | -17.3 | 57.7 |
| H20 | 0.524 | 0.567 | -3.557 | 12.7 | -15.1 | 49.4 |
| H21 | 1.048 | -0.960 | -1.650 | 39.9 | 33.2 | 0.0 |